Heats of reaction, computed (isolated molecules, 298.15 K, ±0.7 kcal/mol)

reaction	type	reaction enthalpy (kcal/mol)
O=C1CCC(F)CC1c1ccccc1 + ClCl -> O=C1CCC(F)CC1c1cccc(Cl)c1 + Cl	chlorination of the aromatic ring	-29.6
O=C1CCC(F)CC1c1ccccc1 + C#N -> N#CC1(O)CCC(F)CC1c1ccccc1	addition of hydrogen cyanide to the carbonyl group	-14.5
O=C1CCC(O)CC1 -> O=C1CC=CCC1 + O	loss of water	10.2
O=C1CCC(O)CC1 + CN -> CN=C1CCC(O)CC1 + O	imine formation with methylamine	-0.2